## Calculated bond lengths and angles (gas phase, atoms numbered as in the SMILES, hydrogens last)

### C=C(C=O)/C(=N\O)c1nc[nH]n1

| bond | length (Å) |
| --- | --- |
| C1=C2 | 1.336 |
| C2-C3 | 1.479 |
| C3=O4 | 1.208 |
| C2-C5 | 1.483 |
| C5=N6 | 1.282 |
| N6-O7 | 1.393 |
| C5-C8 | 1.465 |
| C8:N9 | 1.364 |
| N9:C10 | 1.313 |
| C10:N11 | 1.345 |
| N11:N12 | 1.347 |
| N12:C8 | 1.325 |
| C1-H13 | 1.079 |
| C1-H14 | 1.082 |
| C3-H15 | 1.104 |
| O7-H16 | 0.960 |
| C10-H17 | 1.076 |
| N11-H18 | 1.003 |

| angle | value (degrees) |
| --- | --- |
| C1-C2-C3 | 118.7 |
| C1-C2-C5 | 123.3 |
| C3-C2-C5 | 118.0 |
| C2-C3-O4 | 124.3 |
| C2-C5-N6 | 125.4 |
| C2-C5-C8 | 117.8 |
| N6-C5-C8 | 116.8 |
| C5-N6-O7 | 112.1 |
| C5-C8-N9 | 125.0 |
| C5-C8-N12 | 120.0 |
| N9-C8-N12 | 114.9 |
| C8-N9-C10 | 102.5 |
| N9-C10-N11 | 110.3 |
| C10-N11-N12 | 110.2 |

### C=C(C=O)[C@](C)(COC(F)(F)F)c1nnc(Cl)s1

| bond | length (Å) |
| --- | --- |
| C1=C2 | 1.338 |
| C2-C3 | 1.482 |
| C3=O4 | 1.210 |
| C2-C5 | 1.522 |
| C5-C6 | 1.536 |
| C5-C7 | 1.528 |
| C7-O8 | 1.440 |
| O8-C9 | 1.342 |
| C9-F10 | 1.338 |
| C9-F11 | 1.320 |
| C9-F12 | 1.333 |
| C5-C13 | 1.511 |
| C13:N14 | 1.301 |
| N14:N15 | 1.372 |
| N15:C16 | 1.293 |
| C16-Cl17 | 1.702 |
| C16:S18 | 1.721 |
| S18:C13 | 1.735 |
| C1-H19 | 1.082 |
| C1-H20 | 1.080 |
| C3-H21 | 1.104 |
| C6-H22 | 1.089 |
| C6-H23 | 1.086 |
| C6-H24 | 1.087 |
| C7-H25 | 1.085 |
| C7-H26 | 1.090 |

| angle | value (degrees) |
| --- | --- |
| C1-C2-C3 | 115.7 |
| C1-C2-C5 | 124.5 |
| C3-C2-C5 | 119.7 |
| C2-C3-O4 | 125.5 |
| C2-C5-C6 | 109.6 |
| C2-C5-C7 | 111.1 |
| C2-C5-C13 | 109.9 |
| C6-C5-C7 | 107.2 |
| C6-C5-C13 | 109.3 |
| C7-C5-C13 | 109.6 |
| C5-C7-O8 | 107.5 |
| C7-O8-C9 | 115.2 |
| O8-C9-F10 | 112.2 |
| O8-C9-F11 | 108.2 |

### C=C(C=O)[C@]1(N)CC[C@H]([C@H](O)[C@H]2CCCCSC2)CN1

| bond | length (Å) |
| --- | --- |
| C1=C2 | 1.340 |
| C2-C3 | 1.480 |
| C3=O4 | 1.212 |
| C2-C5 | 1.521 |
| C5-N6 | 1.470 |
| C5-C7 | 1.536 |
| C7-C8 | 1.525 |
| C8-C9 | 1.528 |
| C9-C10 | 1.527 |
| C10-O11 | 1.432 |
| C10-C12 | 1.535 |
| C12-C13 | 1.530 |
| C13-C14 | 1.526 |
| C14-C15 | 1.529 |
| C15-C16 | 1.526 |
| C16-S17 | 1.813 |
| S17-C18 | 1.807 |
| C9-C19 | 1.526 |
| C19-N20 | 1.466 |
| N20-C5 | 1.453 |
| C18-C12 | 1.535 |
| C1-H21 | 1.079 |
| C1-H22 | 1.083 |
| C3-H23 | 1.105 |
| N6-H24 | 1.014 |
| N6-H25 | 1.013 |
| C7-H26 | 1.092 |
| C7-H27 | 1.090 |
| C8-H28 | 1.091 |
| C8-H29 | 1.091 |
| C9-H30 | 1.092 |
| C10-H31 | 1.095 |
| O11-H32 | 0.959 |
| C12-H33 | 1.094 |
| C13-H34 | 1.091 |
| C13-H35 | 1.093 |
| C14-H36 | 1.095 |
| C14-H37 | 1.092 |
| C15-H38 | 1.092 |
| C15-H39 | 1.092 |
| C16-H40 | 1.091 |
| C16-H41 | 1.089 |
| C18-H42 | 1.094 |
| C18-H43 | 1.091 |
| C19-H44 | 1.088 |
| C19-H45 | 1.094 |
| N20-H46 | 1.013 |

| angle | value (degrees) |
| --- | --- |
| C1-C2-C3 | 115.7 |
| C1-C2-C5 | 124.8 |
| C3-C2-C5 | 119.5 |
| C2-C3-O4 | 125.7 |
| C2-C5-N6 | 111.7 |
| C2-C5-C7 | 108.9 |
| C2-C5-N20 | 108.5 |
| N6-C5-C7 | 108.3 |
| N6-C5-N20 | 110.8 |
| C7-C5-N20 | 108.4 |
| C5-C7-C8 | 111.5 |
| C7-C8-C9 | 111.5 |
| C8-C9-C10 | 114.5 |
| C8-C9-C19 | 107.8 |

### C=C(C=O)[C@]1(N)CC[C@@H]([C@H](O)[C@H]2CCCCSC2)CN1

| bond | length (Å) |
| --- | --- |
| C1=C2 | 1.335 |
| C2-C3 | 1.493 |
| C3=O4 | 1.211 |
| C2-C5 | 1.514 |
| C5-N6 | 1.456 |
| C5-C7 | 1.537 |
| C7-C8 | 1.527 |
| C8-C9 | 1.528 |
| C9-C10 | 1.529 |
| C10-O11 | 1.421 |
| C10-C12 | 1.546 |
| C12-C13 | 1.541 |
| C13-C14 | 1.532 |
| C14-C15 | 1.530 |
| C15-C16 | 1.519 |
| C16-S17 | 1.806 |
| S17-C18 | 1.813 |
| C9-C19 | 1.534 |
| C19-N20 | 1.460 |
| N20-C5 | 1.469 |
| C18-C12 | 1.530 |
| C1-H21 | 1.081 |
| C1-H22 | 1.079 |
| C3-H23 | 1.099 |
| N6-H24 | 1.011 |
| N6-H25 | 1.013 |
| C7-H26 | 1.091 |
| C7-H27 | 1.094 |
| C8-H28 | 1.088 |
| C8-H29 | 1.092 |
| C9-H30 | 1.097 |
| C10-H31 | 1.101 |
| O11-H32 | 0.966 |
| C12-H33 | 1.096 |
| C13-H34 | 1.091 |
| C13-H35 | 1.090 |
| C14-H36 | 1.091 |
| C14-H37 | 1.094 |
| C15-H38 | 1.093 |
| C15-H39 | 1.092 |
| C16-H40 | 1.092 |
| C16-H41 | 1.090 |
| C18-H42 | 1.091 |
| C18-H43 | 1.090 |
| C19-H44 | 1.090 |
| C19-H45 | 1.091 |
| N20-H46 | 1.015 |

| angle | value (degrees) |
| --- | --- |
| C1-C2-C3 | 118.5 |
| C1-C2-C5 | 125.1 |
| C3-C2-C5 | 116.3 |
| C2-C3-O4 | 123.6 |
| C2-C5-N6 | 106.3 |
| C2-C5-C7 | 109.8 |
| C2-C5-N20 | 109.5 |
| N6-C5-C7 | 108.9 |
| N6-C5-N20 | 111.9 |
| C7-C5-N20 | 110.3 |
| C5-C7-C8 | 112.3 |
| C7-C8-C9 | 111.4 |
| C8-C9-C10 | 114.8 |
| C8-C9-C19 | 109.5 |

### C=C(C=O)[C@]1(NC(C)=O)CC[C@H](N)NCO1

| bond | length (Å) |
| --- | --- |
| C1=C2 | 1.338 |
| C2-C3 | 1.477 |
| C3=O4 | 1.214 |
| C2-C5 | 1.526 |
| C5-N6 | 1.466 |
| N6-C7 | 1.360 |
| C7-C8 | 1.510 |
| C7=O9 | 1.220 |
| C5-C10 | 1.538 |
| C10-C11 | 1.525 |
| C11-C12 | 1.525 |
| C12-N13 | 1.453 |
| C12-N14 | 1.450 |
| N14-C15 | 1.424 |
| C15-O16 | 1.442 |
| O16-C5 | 1.403 |
| C1-H17 | 1.078 |
| C1-H18 | 1.082 |
| C3-H19 | 1.103 |
| N6-H20 | 1.006 |
| C8-H21 | 1.087 |
| C8-H22 | 1.088 |
| C8-H23 | 1.087 |
| C10-H24 | 1.091 |
| C10-H25 | 1.090 |
| C11-H26 | 1.092 |
| C11-H27 | 1.093 |
| C12-H28 | 1.099 |
| N13-H29 | 1.011 |
| N13-H30 | 1.012 |
| N14-H31 | 1.012 |
| C15-H32 | 1.086 |
| C15-H33 | 1.086 |

| angle | value (degrees) |
| --- | --- |
| C1-C2-C3 | 115.9 |
| C1-C2-C5 | 122.7 |
| C3-C2-C5 | 121.4 |
| C2-C3-O4 | 125.8 |
| C2-C5-N6 | 106.6 |
| C2-C5-C10 | 109.2 |
| C2-C5-O16 | 105.9 |
| N6-C5-C10 | 109.7 |
| N6-C5-O16 | 110.1 |
| C10-C5-O16 | 114.9 |
| C5-N6-C7 | 124.2 |
| N6-C7-C8 | 114.8 |
| N6-C7-O9 | 123.9 |
| C8-C7-O9 | 121.3 |

### C=C(C=O)[C@]1(NC)CCCNC1

| bond | length (Å) |
| --- | --- |
| C1=C2 | 1.337 |
| C2-C3 | 1.496 |
| C3=O4 | 1.211 |
| C2-C5 | 1.511 |
| C5-N6 | 1.468 |
| N6-C7 | 1.457 |
| C5-C8 | 1.536 |
| C8-C9 | 1.524 |
| C9-C10 | 1.526 |
| C10-N11 | 1.458 |
| N11-C12 | 1.453 |
| C12-C5 | 1.547 |
| C1-H13 | 1.081 |
| C1-H14 | 1.079 |
| C3-H15 | 1.098 |
| N6-H16 | 1.011 |
| C7-H17 | 1.096 |
| C7-H18 | 1.088 |
| C7-H19 | 1.089 |
| C8-H20 | 1.093 |
| C8-H21 | 1.091 |
| C9-H22 | 1.094 |
| C9-H23 | 1.091 |
| C10-H24 | 1.089 |
| C10-H25 | 1.094 |
| N11-H26 | 1.011 |
| C12-H27 | 1.090 |
| C12-H28 | 1.093 |

| angle | value (degrees) |
| --- | --- |
| C1-C2-C3 | 117.8 |
| C1-C2-C5 | 125.8 |
| C3-C2-C5 | 116.4 |
| C2-C3-O4 | 123.5 |
| C2-C5-N6 | 106.6 |
| C2-C5-C8 | 112.6 |
| C2-C5-C12 | 108.8 |
| N6-C5-C8 | 113.9 |
| N6-C5-C12 | 107.5 |
| C8-C5-C12 | 107.2 |
| C5-N6-C7 | 115.5 |
| C5-C8-C9 | 111.0 |
| C8-C9-C10 | 109.9 |
| C9-C10-N11 | 113.9 |